Enthalpies of isomers of C8H13N (calculated, isolated molecules, 298.15 K, ±0.8 kJ/mol)

{"isomer": "C=CC[N@@]1C[C@@H]1C(=C)C", "relative_enthalpy_kj_per_mol": 0.0}
{"isomer": "C=CC[N@@]1C[C@H]1C(=C)C", "relative_enthalpy_kj_per_mol": 11.0}